## Calculated isomers (isolated molecules, 298.15 K)

### C15H27N (±0.3 kcal/mol)

{"isomer": "CN[C@H]1CC[C@H]2CCCC[C@H]3CCC[C@@]32C1", "relative_enthalpy_kcal_per_mol": 0.0}
{"isomer": "CN[C@H]1CC[C@@H]2CCCC[C@@H]3CCC[C@]32C1", "relative_enthalpy_kcal_per_mol": 1.7}
{"isomer": "CN[C@H]1CC[C@@H]2CCCC[C@H]3CCC[C@@]32C1", "relative_enthalpy_kcal_per_mol": 4.5}
{"isomer": "CN[C@H]1CC[C@H]2CCCC[C@@H]3CCC[C@]32C1", "relative_enthalpy_kcal_per_mol": 6.4}

### C18H32N4 (±0.3 kcal/mol)

{"isomer": "C1CC[C@H]2[C@H](C1)C[C@@H]2C[C@H]1NCC[C@@H]2NCN[C@@H]3NCC[C@@]312", "relative_enthalpy_kcal_per_mol": 0.0}
{"isomer": "C1CC[C@H]2[C@H](C1)C[C@@H]2C[C@H]1NCC[C@H]2NCN[C@H]3NCC[C@@]321", "relative_enthalpy_kcal_per_mol": 14.8}
{"isomer": "C1CC[C@H]2[C@H](C[C@H]3NCC[C@@H]4NCN[C@H]5NCC[C@]534)C[C@H]2C1", "relative_enthalpy_kcal_per_mol": 18.9}
{"isomer": "C1CC[C@H]2[C@H](C1)C[C@@H]2C[C@H]1NCC[C@@H]2NCN[C@H]3NCC[C@]312", "relative_enthalpy_kcal_per_mol": 22.2}

### C5H7ClO2 (±0.18 kcal/mol)

{"isomer": "C=C(O)CO/C=C\\Cl", "relative_enthalpy_kcal_per_mol": 0.0}
{"isomer": "C=C(O)CO/C=C/Cl", "relative_enthalpy_kcal_per_mol": 0.7}

### C11H17F (±0.5 kcal/mol)

{"isomer": "C=C[C@H]1CC[C@@H]2C[C@H](F)C[C@H]2C1", "relative_enthalpy_kcal_per_mol": 0.0}
{"isomer": "C#C[C@H]1CCCCC[C@H]1CCF", "relative_enthalpy_kcal_per_mol": 35.6}
{"isomer": "C=C[C@H](CF)C[C@@H](C=C)C(=C)C", "relative_enthalpy_kcal_per_mol": 35.8}
{"isomer": "C=CC[C@H](C=C)C[C@H](C=C)CF", "relative_enthalpy_kcal_per_mol": 40.1}
{"isomer": "C=C[C@H](F)C[C@@H](C=C)C1CCC1", "relative_enthalpy_kcal_per_mol": 41.1}

### C15H25N3O4S2 (±0.3 kcal/mol)

{"isomer": "NS(=O)(=O)[C@H]1CCCCCC[C@H]1CCCCOC(=O)c1ncns1", "relative_enthalpy_kcal_per_mol": 0.0}
{"isomer": "NS(=O)(=O)[C@H]1CCCCCC[C@@H]1CCCCOC(=O)c1ncns1", "relative_enthalpy_kcal_per_mol": 3.3}

### C12H13NO5 (±0.8 kcal/mol)

{"isomer": "COc1ccc(/C=N/OC(=O)CCC(=O)O)cc1", "relative_enthalpy_kcal_per_mol": 0.0}
{"isomer": "COc1ccc(CC(=O)O/N=C\\CC(=O)O)cc1", "relative_enthalpy_kcal_per_mol": 5.6}
{"isomer": "COc1ccc(/C=N/OC(=O)COC(C)=O)cc1", "relative_enthalpy_kcal_per_mol": 11.0}
{"isomer": "CC(=O)C[C@H](Cc1ccc([N+](=O)[O-])cc1)C(=O)O", "relative_enthalpy_kcal_per_mol": 17.6}
{"isomer": "COC(=O)/C=N/OC(=O)Cc1ccc(OC)cc1", "relative_enthalpy_kcal_per_mol": 20.7}
{"isomer": "O=CC[C@H](CC(=O)O)Cc1ccc([N+](=O)[O-])cc1", "relative_enthalpy_kcal_per_mol": 24.4}
{"isomer": "CC(=O)OC[C@H](CC=O)c1ccc([N+](=O)[O-])cc1", "relative_enthalpy_kcal_per_mol": 33.2}
{"isomer": "COC(=O)[C@H](CC=O)Cc1ccc([N+](=O)[O-])cc1", "relative_enthalpy_kcal_per_mol": 35.1}